A relaxed molecule, calculated positions (Å). Atoms in the order of the SMILES, hydrogens last

N#Cc1ccc(C(C(=O)O)C(=O)O)cc1:

Angles: N1–C2–C3 180°, C2–C3–C4 120°, C2–C3–C15 120°, C4–C3–C15 120°, C3–C4–C5 119°, C4–C5–C6 121°, C5–C6–C7 120°, C5–C6–C14 120°, C7–C6–C14 120°, C6–C7–C8 109°, C6–C7–C11 113°, C8–C7–C11 108°, C7–C8–O9 125°, C7–C8–O10 111°, O9–C8–O10 124°, C7–C11–O12 126°, C7–C11–O13 110°, O12–C11–O13 124°, C6–C14–C15 120°, C3–C15–C14 120°

{"atoms": ["N", "C", "C", "C", "C", "C", "C", "C", "O", "O", "C", "O", "O", "C", "C", "H", "H", "H", "H", "H", "H", "H"],
 "positions": [[0.434, 2.908, 4.472], [0.378, 2.31, 3.481], [0.305, 1.572, 2.253], [0.704, 2.17, 1.058], [0.624, 1.45, -0.125], [0.153, 0.141, -0.127], [0.057, -0.621, -1.425], [-1.39, -1.003, -1.68], [-1.893, -2.041, -1.347], [-2.056, -0.006, -2.283], [0.894, -1.889, -1.439], [1.411, -2.406, -0.492], [0.982, -2.362, -2.695], [-0.244, -0.452, 1.072], [-0.17, 0.258, 2.259], [1.07, 3.186, 1.062], [0.929, 1.914, -1.054], [0.385, 0.011, -2.249], [-2.975, -0.293, -2.361], [1.483, -3.187, -2.647], [-0.606, -1.47, 1.073], [-0.474, -0.195, 3.191]]}